Reaction enthalpies from bond strengths (computed, isolated molecules, 298.15 K, bond dissociation enthalpies in kcal/mol, from a machine-learned potential, ±0.5 kcal/mol):

CN(C)CC(=O)CC(O)CN + O -> NCC(O)CC(=O)CO + CNC; broken C-N in CN(C)CC(=O)CC(O)CN 73.7, O-H in O 118.6; formed C-O in NCC(O)CC(=O)CO 89.9, N-H in CNC 93.8; ΔH 192.3 - 183.7 = 8.6 kcal/mol